# Electron affinities of radicals (calculated, gas phase, 298.15 K, from a machine-learned potential, ±0.5 kcal/mol)

radical	anion	electron affinity (kcal/mol)
CO[CH]C(=O)COC	CO[CH-]C(=O)COC	37.6
CC(=O)N1CCOC([NH])C1	CC(=O)N1CCOC([NH-])C1	40.1
[CH2]C(=O)N1CCOC(N)C1	[CH2-]C(=O)N1CCOC(N)C1	41.0
CN1CC(CO)[CH]C1=O	CN1CC(CO)[CH-]C1=O	42.0
[CH2]C(=O)OC(C)COc1ccccc1	[CH2-]C(=O)OC(C)COc1ccccc1	44.5
CSCC(=O)O[CH]C(=O)O	CSCC(=O)O[CH-]C(=O)O	46.9
NC1CCC([S])C1	NC1CCC([S-])C1	48.0
CN1CC(C[O])CC1=O	CN1CC(C[O-])CC1=O	53.8
COC(=O)c1ccc(C(=O)O[O])cc1	COC(=O)c1ccc(C(=O)O[O-])cc1	59.4
CS[CH]C(=O)OCC(=O)O	CS[CH-]C(=O)OCC(=O)O	60.8
[CH2]S(=O)(=O)CC(=O)N(C)CCl	[CH2-]S(=O)(=O)CC(=O)N(C)CCl	61.5
CN(C)c1cnccc1[S]	CN(C)c1cnccc1[S-]	62.5
CN(CCl)C(=O)[CH]S(C)(=O)=O	CN(CCl)C(=O)[CH-]S(C)(=O)=O	77.2
CON=CC1=CN=N[N]1	CON=Cc1cnn[n-]1	81.2
CSCC(=O)OCC([O])=O	CSCC(=O)OCC(=O)[O-]	92.2